Computed isomers (gas phase, 298.15 K):

C15H25NO2S (±0.3 kcal/mol)

isomer: ΔH relative to the lowest isomer listed (kcal/mol)
- O=C(O[C@@]12CCCC[C@H]1CCC2)[C@H]1C[C@@H](S)CCN1: 4.3
- O=C(O[C@@]12CCCC[C@H]1CCC2)[C@@H]1C[C@@H](S)CCN1: 1.1
- O=C(O[C@@]12CCCC[C@@H]1CCC2)[C@@H]1C[C@@H](S)CCN1: 0.0

C10H9F3OS (±0.7 kcal/mol)

- CSc1cccc(C(=O)CC(F)(F)F)c1: 0.0
- CS[C@@H]1O[C@H]1c1ccc(C(F)(F)F)cc1: 26.6

C6H13O4P (±0.5 kcal/mol)

- O=P(O)(O)[C@@H]1CCC[C@H]1CO: 0.0
- CP(C)C(O)(O)CCC(=O)O: 61.5
- CP(C)CC(O)(O)CC(=O)O: 55.1
- C=CCCCCOP(=O)(O)O: 3.7
- CP(C)COCOCC(=O)O: 88.1

C7H12Cl2N2O2 (±0.2 kcal/mol)

- CC(=O)N[C@@H]1C[C@@H](Cl)[C@@](Cl)(CO)N1: 0.0
- CC(=O)N[C@@H]1C[C@H](Cl)[C@@](Cl)(CO)N1: 1.1
- CC(=O)N[C@@H]1C[C@@H](Cl)[C@](Cl)(CO)N1: 2.0

C9H18N2O4 (±0.7 kcal/mol)

- CC(=O)OCNC(=O)[C@@H](CO)CN(C)C: 0.0
- CO[C@@]12CCN[C@@H]1OC[C@@H](N(O)CO)C2: 67.0
- CO[C@@H]1C[C@@](NC(C)=O)(N(C)C)OCO1: 22.7
- C[C@@H]1N[C@H](CCN)[C@@H](COC(=O)O)CO1: 0.6

C8H13N (±0.19 kcal/mol)

- CC(C)(C)[C@@H]1C[C@@H]1C#N: 1.3
- CC(C)(C)[C@@H]1C[C@H]1C#N: 0.0

C4H6Cl2O2 (±0.4 kcal/mol)

- O=C(O)[C@@H](Cl)CCCl: 1.7
- O=C(O)C(CCl)CCl: 0.0
- COC(=O)CC(Cl)Cl: 12.2

C13H24N2 (±0.7 kcal/mol)

- C1CN[C@@H]2[C@@H](C1)CCC[C@@H]1CCCN[C@H]12: 0.0
- C1CC[C@@]23CNCC[C@H]2CCNC[C@H]3C1: 3.8
- C1CC[C@@H]2CC[C@@H]3CCN[C@@H]3[C@H]2CNC1: 8.4